Tautomers, computed (isolated molecules, 298.15 K, from a machine-learned potential, ±1.5 kJ/mol)

tautomer A: tautomer B, ΔH (A to B) (kJ/mol), ΔG (A to B) (kJ/mol), B at equilibrium (%)
CC#CC(=CO)CBr: CC#CC(C=O)CBr, 1.6, -0.1, 51